Proton affinities (computed, gas phase, 298.15 K, from a machine-learned potential, ±2 kJ/mol):

CCc1cnc(P(C)C)cc1S(C)(=O)=O:

ion formed	atom	proton affinity (kJ/mol)
CCc1cnc([PH+](C)C)cc1S(C)(=O)=O	P	955.2
CCc1c[nH+]c(P(C)C)cc1S(C)(=O)=O	N	938.9
CCc1cnc(P(C)C)cc1S(C)(=O)=[OH+]	O	813.5

N#CC(N)CCC(=O)O:

ion formed	atom	proton affinity (kJ/mol)
N#CC([NH3+])CCC(=O)O	N	899.1
[NH+]#CC(N)CCC(=O)O	N	803.9

CC(=O)OCC=CCCN:

ion formed	atom	proton affinity (kJ/mol)
CC(=O)OCC=CCC[NH3+]	N	980.3